**Geometry of N[C@@H]1O[C@H]1C(F)F, C3H5F2NO, calculated (isolated molecules, Å, at the energy minimum)**

12
N[C@@H]1O[C@H]1C(F)F C3H5F2NO
H 1.138 -0.612 -0.951
C 0.085 -0.531 -0.726
H -1.305 0.634 0.517
H -0.573 -1.417 -2.405
F 1.935 0.426 1.110
F 0.640 2.190 1.157
N -0.748 -0.589 -1.856
C -0.317 0.184 0.472
H -1.726 -0.557 -1.609
O -0.287 -1.242 0.484
C 0.679 0.850 1.376
H 0.479 0.666 2.431

Rotational constants (GHz): 5.141, 1.707, 1.566